Bond lengths and angles of FC(F)(F)O[C@@H]1C[C@H](CCCc2cn[nH]n2)OCS[C@H]2CCN[C@@H]21 (computed, gas phase, atoms numbered as in the SMILES, hydrogens last):

bond,length (Å)
F1-C2,1.348
C2-F3,1.322
C2-F4,1.336
C2-O5,1.331
O5-C6,1.450
C6-C7,1.523
C7-C8,1.524
C8-C9,1.525
C9-C10,1.522
C10-C11,1.526
C11-C12,1.496
C12:C13,1.403
C13:N14,1.333
N14:N15,1.319
N15:N16,1.325
C8-O17,1.430
O17-C18,1.410
C18-S19,1.805
S19-C20,1.814
C20-C21,1.540
C21-C22,1.521
C22-N23,1.460
N23-C24,1.464
C24-C6,1.522
N16:C12,1.336
C24-C20,1.550
C6-H25,1.092
C7-H26,1.091
C7-H27,1.092
C8-H28,1.094
C9-H29,1.093
C9-H30,1.093
C10-H31,1.092
C10-H32,1.089
C11-H33,1.092
C11-H34,1.092
C13-H35,1.075
N15-H36,1.003
C18-H37,1.090
C18-H38,1.089
C20-H39,1.088
C21-H40,1.089
C21-H41,1.088
C22-H42,1.088
C22-H43,1.097
N23-H44,1.011
C24-H45,1.092

angle,value (degrees)
F1-C2-F3,107.9
F1-C2-F4,105.9
F1-C2-O5,112.4
F3-C2-F4,108.3
F3-C2-O5,108.5
F4-C2-O5,113.6
C2-O5-C6,116.1
O5-C6-C7,106.1
O5-C6-C24,107.7
C7-C6-C24,115.5
C6-C7-C8,116.8
C7-C8-C9,110.7
C7-C8-O17,113.7
C9-C8-O17,111.2